**Computed bonds broken and formed (isolated molecules, 298.15 K, bond dissociation enthalpies in kJ/mol, from a machine-learned potential, ±2 kJ/mol)**

C#CCC#CCOC(C)=O + bromine, BrBr → C#CCC#CCBr + CC(=O)OBr
Broken: C-O in C#CCC#CCOC(C)=O 311.4, Br-Br in bromine, BrBr 192.5
Formed: C-Br in C#CCC#CCBr 238.5, O-Br in CC(=O)OBr 177.8
ΔH = 503.9 - 416.3 = 87.6 kJ/mol

C=CCC#CCC(=O)OC + hydrogen, [H][H] → C=CCC#CCC=O + methanol, CO
Broken: C-O in C=CCC#CCC(=O)OC 419.3, H-H in hydrogen, [H][H] 435.4
Formed: C-H in C=CCC#CCC=O 374.8, O-H in methanol, CO 438.1
ΔH = 854.7 - 812.9 = 41.8 kJ/mol

C=CCC#CCC(C)C + ammonia, N → C=CCN + C#CCC(C)C
Broken: C-C in C=CCC#CCC(C)C 458.7, N-H in ammonia, N 448.6
Formed: C-N in C=CCN 297.2, C-H in C#CCC(C)C 557.1
ΔH = 907.3 - 854.3 = 53.0 kJ/mol

C=CCC#CCCC + hydrogen fluoride, F → C=CCC#CCF + ethane, CC
Broken: C-C in C=CCC#CCCC 326.3, F-H in hydrogen fluoride, F 570.3
Formed: C-F in C=CCC#CCF 409.0, C-H in ethane, CC 422.8
ΔH = 896.6 - 831.8 = 64.8 kJ/mol

CC#CCC(F)(F)F + hydrogen fluoride, F → CC#CCF + fluoroform, FC(F)F
Broken: C-C in CC#CCC(F)(F)F 367.9, F-H in hydrogen fluoride, F 570.3
Formed: C-F in CC#CCF 410.1, C-H in fluoroform, FC(F)F 446.1
ΔH = 938.2 - 856.2 = 82.0 kJ/mol